Geometry of N[C@@H](Cc1cccs1)c1ccccc1, C12H13NS, calculated (isolated molecules, Å, at the energy minimum)

Rotational constants (GHz): 1.884, 0.280, 0.259

27
N[C@@H](Cc1cccs1)c1ccccc1
C -0.0405 -1.0702 -1.1291
C 0.5501 0.8514 0.3477
C 0.2906 1.8390 2.7137
N -0.9865 -0.8694 1.1116
H 0.8592 -2.4234 0.2609
C 1.2138 -3.0322 -1.7734
C 0.2568 -1.6197 -3.4671
H 1.7846 -3.9073 -1.4955
H 0.0760 -1.3916 -4.5082
H 1.3703 0.2722 0.7744
H -0.8388 0.0816 -2.7519
C 0.7008 -2.2003 -0.7847
H -1.7600 -1.4790 0.8794
H 1.3908 -3.3948 -3.8835
C 0.0848 1.8472 1.3611
H 0.9257 1.3540 -0.5445
C 0.9948 -2.7443 -3.1167
H -1.3111 -0.2231 1.8204
C -0.5580 -0.1284 -0.0697
H 0.8896 1.0859 3.2039
H -1.6282 4.5971 2.7625
C -1.0529 3.7170 2.5314
C -0.3592 2.9116 3.3867
C -0.2578 -0.7900 -2.4765
H -0.3114 3.0770 4.4517
H -1.3684 0.4635 -0.5161
S -0.9153 3.1760 0.9117